## Bond lengths and angles (calculated, gas phase, atoms numbered as in the SMILES, hydrogens last)

### Cc1ccc(C=O)[nH]1

bond: length (Å)
C1-C2: 1.488
C2:C3: 1.385
C3:C4: 1.411
C4:C5: 1.383
C5-C6: 1.442
C6=O7: 1.219
C5:N8: 1.371
N8:C2: 1.359
C1-H9: 1.090
C1-H10: 1.087
C1-H11: 1.090
C3-H12: 1.076
C4-H13: 1.077
C6-H14: 1.101
N8-H15: 1.005

angle: value (degrees)
C1-C2-C3: 130.4
C1-C2-N8: 122.1
C3-C2-N8: 107.5
C2-C3-C4: 107.7
C3-C4-C5: 107.1
C4-C5-C6: 131.6
C4-C5-N8: 107.5
C6-C5-N8: 120.9
C5-C6-O7: 123.3
C5-N8-C2: 110.2

### O=C1C=CC=CC1

bond: length (Å)
O1=C2: 1.218
C2-C3: 1.467
C3=C4: 1.348
C4-C5: 1.456
C5=C6: 1.340
C6-C7: 1.493
C7-C2: 1.519
C3-H8: 1.080
C4-H9: 1.082
C5-H10: 1.080
C6-H11: 1.082
C7-H12: 1.093
C7-H13: 1.093

angle: value (degrees)
O1-C2-C3: 121.8
O1-C2-C7: 120.5
C3-C2-C7: 117.7
C2-C3-C4: 121.0
C3-C4-C5: 122.3
C4-C5-C6: 120.8
C5-C6-C7: 121.8
C6-C7-C2: 116.4

### O=C(N[C@H]1CCOCS1)[C@]1(CCO)CCC[C@H]2CCC[C@@H]2C1

bond: length (Å)
O1=C2: 1.221
C2-N3: 1.360
N3-C4: 1.435
C4-C5: 1.519
C5-C6: 1.521
C6-O7: 1.418
O7-C8: 1.399
C8-S9: 1.813
C2-C10: 1.542
C10-C11: 1.548
C11-C12: 1.522
C12-O13: 1.431
C10-C14: 1.548
C14-C15: 1.534
C15-C16: 1.532
C16-C17: 1.525
C17-C18: 1.549
C18-C19: 1.534
C19-C20: 1.525
C20-C21: 1.529
C21-C22: 1.523
S9-C4: 1.832
C22-C10: 1.545
C21-C17: 1.543
N3-H23: 1.014
C4-H24: 1.090
C5-H25: 1.093
C5-H26: 1.091
C6-H27: 1.087
C6-H28: 1.098
C8-H29: 1.095
C8-H30: 1.086
C11-H31: 1.093
C11-H32: 1.091
C12-H33: 1.090
C12-H34: 1.092
O13-H35: 0.958
C14-H36: 1.091
C14-H37: 1.093
C15-H38: 1.092
C15-H39: 1.091
C16-H40: 1.094
C16-H41: 1.093
C17-H42: 1.092
C18-H43: 1.090
C18-H44: 1.090
C19-H45: 1.089
C19-H46: 1.093
C20-H47: 1.094
C20-H48: 1.090
C21-H49: 1.097
C22-H50: 1.091
C22-H51: 1.096

angle: value (degrees)
O1-C2-N3: 122.1
O1-C2-C10: 120.2
N3-C2-C10: 117.7
C2-N3-C4: 120.7
N3-C4-C5: 111.5
N3-C4-S9: 108.3
C5-C4-S9: 109.8
C4-C5-C6: 112.4
C5-C6-O7: 113.0
C6-O7-C8: 111.6
O7-C8-S9: 113.6
C8-S9-C4: 95.9
C2-C10-C11: 115.6
C2-C10-C14: 103.9